Computed enthalpies of isomers (isolated molecules, 298.15 K):

C12H13NO (±0.2 kcal/mol)

| isomer | enthalpy above the lowest of these (kcal/mol) |
| --- | --- |
| C=C(C)/N=C\C=C/Oc1ccccc1 | 2.8 |
| C=C(C)/N=C\C=C\Oc1ccccc1 | 2.2 |
| C=C(C)/N=C/C=C\Oc1ccccc1 | 0.4 |
| C=C(C)/N=C/C=C/Oc1ccccc1 | 0.0 |

C8H12O4S (±0.2 kcal/mol)

| isomer | enthalpy above the lowest of these (kcal/mol) |
| --- | --- |
| C=C/C=C(/CCO)C(=O)S(C)(=O)=O | 1.2 |
| C=C/C=C(\CCO)C(=O)S(C)(=O)=O | 0.0 |

C10H18N5OPS (±0.3 kcal/mol)

| isomer | enthalpy above the lowest of these (kcal/mol) |
| --- | --- |
| CNc1cc([C@@H](N)/C=N/O)c([P@](C)CSC)nn1 | 0.2 |
| CNc1cc([C@@H](N)/C=N\O)c([P@@](C)CSC)nn1 | 0.2 |
| CNc1cc([C@@H](N)/C=N/O)c([P@@](C)CSC)nn1 | 0.0 |
| CNc1cc([C@@H](N)/C=N\O)c([P@](C)CSC)nn1 | 0.0 |

C7H11NO3 (±0.2 kcal/mol)

| isomer | enthalpy above the lowest of these (kcal/mol) |
| --- | --- |
| COC(=O)/C=C\N(C)CC=O | 4.0 |
| COC(=O)/C=C/N(C)CC=O | 0.0 |

C8H10N2O2 (±0.5 kcal/mol)

| isomer | enthalpy above the lowest of these (kcal/mol) |
| --- | --- |
| OCCO/N=C/c1ccccn1 | 53.9 |
| CC(=O)/C=C/c1c(O)n[nH]c1C | 19.8 |
| COC(=O)c1ccccc1NN | 18.5 |
| CC(=O)c1cc(CCO)ncn1 | 7.5 |
| COC(=O)N(C)c1ccccn1 | 0.0 |

C4H7BO4 (±0.4 kcal/mol)

| isomer | enthalpy above the lowest of these (kcal/mol) |
| --- | --- |
| OB(O)[C@@H]1O[C@H]1[C@H]1CO1 | 63.6 |
| COC(=C=O)CB(O)O | 48.7 |
| O=C(/C=C/CO)B(O)O | 30.6 |
| O=C/C=C\[C@@H](O)B(O)O | 28.3 |
| C/C(=C/B(O)O)C(=O)O | 0.0 |

C11H15NO2S (±0.7 kcal/mol)

| isomer | enthalpy above the lowest of these (kcal/mol) |
| --- | --- |
| COc1ccc(CN(C)C(=O)CS)cc1 | 10.0 |
| COCCC(=O)SCc1ccc(N)cc1 | 8.6 |
| CSCC(=O)N(C)COc1ccccc1 | 7.4 |
| Cc1ccc(CC(=O)NC[S@@](C)=O)cc1 | 3.5 |
| CC(=O)CCC(=O)N(C)Cc1cccs1 | 0.0 |

C8H8F2OS (±0.5 kcal/mol)

| isomer | enthalpy above the lowest of these (kcal/mol) |
| --- | --- |
| O[C@@H](/C=C/C(F)F)c1cccs1 | 15.8 |
| O/C(=C\C(F)F)Cc1cccs1 | 8.7 |
| FC(F)c1csc2c1CCOC2 | 6.4 |
| CC(=O)Cc1ccc(C(F)F)s1 | 0.0 |